Calculated conformers of C[C@@]1(S(C)(=O)=O)C[C@@H](SCc2n[nH]nc2C=O)[C@H](O)[C@@H]1Br (gas phase, atoms numbered as in the SMILES, hydrogens last, ±0.4 kJ/mol):

conformer: shape | energy above the lowest (kJ/mol)
1: C1-C2-S3-C4 -57°; C7-C8-S9-C10 -161°; C8-S9-C10-C11 -66°; S9-C10-C11-N12 -77°; N14-C15-C16-O17 -173°; hydrogen bond O19-H···O6 1.81 Å | 0.0
2: C1-C2-S3-C4 -41°; C7-C8-S9-C10 -91°; C8-S9-C10-C11 61°; S9-C10-C11-N12 78°; N14-C15-C16-O17 178°; hydrogen bond O19-H···O6 1.94 Å | 3.8
3: C1-C2-S3-C4 -49°; C7-C8-S9-C10 -76°; C8-S9-C10-C11 -69°; S9-C10-C11-N12 -79°; N14-C15-C16-O17 -180°; hydrogen bond O19-H···O5 1.85 Å | 4.6
4: C1-C2-S3-C4 -45°; C7-C8-S9-C10 -174°; C8-S9-C10-C11 177°; S9-C10-C11-N12 93°; N14-C15-C16-O17 176°; hydrogen bond O19-H···O5 1.89 Å | 7.6